# Reaction energies, calculated (gas phase, 298.15 K, ±0.03 eV)

{"reaction": "CC(=O)O + NCOC(=O)C[N+](=O)[O-] -> CC(=O)NCOC(=O)C[N+](=O)[O-] + O", "delta_h_ev": -0.134, "delta_g_ev": -0.030}